## Conformers (calculated, gas phase, atoms numbered as in the SMILES, hydrogens last, machine-learned potential, ±0.004 eV)

### O=C(C[C@H]1CN[C@H]2CCC[C@@H]12)c1ccnc2ccccc12

conformer: shape | energy above the lowest (eV)
1: O1-C2-C3-C4 -56°; C2-C3-C4-C5 180°; O1-C2-C12-C13 -140° | 0.000
2: O1-C2-C3-C4 -24°; C2-C3-C4-C5 177°; O1-C2-C12-C13 -146° | 0.036
3: O1-C2-C3-C4 -79°; C2-C3-C4-C5 -178°; O1-C2-C12-C13 -136° | 0.039
4: O1-C2-C3-C4 -20°; C2-C3-C4-C5 -177°; O1-C2-C12-C13 -147° | 0.041
5: O1-C2-C3-C4 -23°; C2-C3-C4-C5 -176°; O1-C2-C12-C13 -144° | 0.041

### O=C(C[C@H]1CN[C@@H]2CCC[C@H]12)c1ccnc2ccccc12

1: O1-C2-C3-C4 113°; C2-C3-C4-C5 -178°; O1-C2-C12-C13 150° | 0.000
2: O1-C2-C3-C4 -20°; C2-C3-C4-C5 172°; O1-C2-C12-C13 -148° | 0.047
3: O1-C2-C3-C4 -117°; C2-C3-C4-C5 58°; O1-C2-C12-C13 -140° | 0.051
4: O1-C2-C3-C4 -66°; C2-C3-C4-C5 179°; O1-C2-C12-C13 49° | 0.067
5: O1-C2-C3-C4 16°; C2-C3-C4-C5 71°; O1-C2-C12-C13 151° | 0.079

### C[C@H]1[C@H](F)CCO[C@H]1C=O

1: O7-C8-C9-O10 163°; C1 on C2 axial; F4 on C3 axial; C9 on C8 equatorial | 0.000
2: O7-C8-C9-O10 2°; C1 on C2 axial; F4 on C3 axial; C9 on C8 equatorial | 0.094
3: O7-C8-C9-O10 132° | 0.272
4: O7-C8-C9-O10 -146° | 0.314